Conformers of NC(=O)[C@@H]1CCSc2ccccc21 (computed, gas phase, atoms numbered as in the SMILES, hydrogens last, ±0.4 kJ/mol)

| conformer | shape | energy above the lowest (kJ/mol) |
| --- | --- | --- |
| 1 | H14-N1-C2-O3 -2°; N1-C2-C4-C5 129° | 0.0 |
| 2 | H14-N1-C2-O3 -8°; N1-C2-C4-C5 85° | 9.7 |
| 3 | H14-N1-C2-O3 2°; N1-C2-C4-C5 -118° | 13.9 |
| 4 | H14-N1-C2-O3 -2°; N1-C2-C4-C5 -126° | 16.9 |